**Bonds broken and formed (calculated, isolated molecules, 298.15 K, bond dissociation enthalpies in kJ/mol, from a machine-learned potential, ±2 kJ/mol)**

O=C1CCC1C1CC1 + Br -> O=C1CCC1Br + C1CC1; broken C-C in O=C1CCC1C1CC1 386.1, Br-H in Br 364.7; formed C-Br in O=C1CCC1Br 258.8, C-H in C1CC1 454.7; ΔH 750.8 - 713.5 = 37.3 kJ/mol

O=C1CCC1CO + Br -> OCBr + O=C1CCC1; broken C-C in O=C1CCC1CO 340.9, Br-H in Br 364.7; formed C-Br in OCBr 287.5, C-H in O=C1CCC1 391.2; ΔH 705.6 - 678.7 = 26.9 kJ/mol